Calculated positions (Å), relaxed molecules. Atoms in the order of the SMILES, hydrogens last

22
C9H8O2S3
C 2.48 -3.18 -0.11
S 2.90 -1.60 -0.77
O 4.13 -1.19 -0.18
O 2.74 -1.67 -2.19
C 1.65 -0.54 -0.16
C 1.72 0.21 0.98
C 0.54 0.95 1.20
C -0.42 0.73 0.23
C -1.74 1.32 0.13
C -2.61 1.28 -0.93
C -3.82 1.97 -0.67
C -3.85 2.52 0.57
S -2.42 2.21 1.44
S 0.14 -0.37 -0.96
H 2.50 -3.13 0.97
H 3.23 -3.87 -0.48
H 1.49 -3.47 -0.47
H 2.61 0.25 1.60
H 0.39 1.63 2.03
H -2.38 0.78 -1.86
H -4.63 2.05 -1.38
H -4.64 3.10 1.03

Bonds of each atom but hydrogen, with their lengths:
C1: S2 1.76, H15 1.08, H16 1.08, H17 1.09
S2: C1 1.76, O3 1.42, O4 1.43, C5 1.75
O3: S2 1.42
O4: S2 1.43
C5: S2 1.75, C6 1.37, S14 1.72
C6: C5 1.37, C7 1.41, H18 1.09
C7: C6 1.41, C8 1.38, H19 1.08
C8: C7 1.38, C9 1.45, S14 1.71
C9: C8 1.45, C10 1.37, S13 1.72
C10: C9 1.37, C11 1.42, H20 1.08
C11: C10 1.42, C12 1.36, H21 1.08
C12: C11 1.36, S13 1.70, H22 1.08
S13: C9 1.72, C12 1.70
S14: C5 1.72, C8 1.71

Double bonds: S2=O3, S2=O4
Aromatic bonds: C5:C6, C5:S14, C6:C7, C7:C8, C8:S14, C9:C10, C9:S13, C10:C11, C11:C12, C12:S13

SMILES: CS(=O)(=O)c1ccc(-c2cccs2)s1


22
C10H10BrCl
C 1.26 -0.24 2.54
C 0.82 0.91 2.04
C -0.60 1.14 1.65
Br -1.32 2.59 2.76
C -0.78 1.52 0.18
C -0.44 0.36 -0.72
C -1.38 -0.63 -0.97
C -1.08 -1.74 -1.75
C 0.20 -1.85 -2.29
Cl 0.60 -3.22 -3.26
C 1.16 -0.87 -2.06
C 0.83 0.23 -1.27
H 0.59 -1.07 2.71
H 2.30 -0.37 2.79
H 1.49 1.75 1.87
H -1.21 0.28 1.89
H -1.82 1.83 0.02
H -0.15 2.38 -0.04
H -2.38 -0.54 -0.55
H -1.81 -2.50 -1.94
H 2.14 -0.97 -2.49
H 1.58 0.99 -1.09

Bonds of each atom but hydrogen, with their lengths:
C1: C2 1.33, H13 1.08, H14 1.08
C2: C1 1.33, C3 1.49, H15 1.09
C3: C2 1.49, Br4 1.96, C5 1.53, H16 1.08
Br4: C3 1.96
C5: C3 1.53, C6 1.51, H17 1.10, H18 1.09
C6: C5 1.51, C7 1.39, C12 1.39
C7: C6 1.39, C8 1.39, H19 1.09
C8: C7 1.39, C9 1.39, H20 1.07
C9: C8 1.39, Cl10 1.73, C11 1.39
Cl10: C9 1.73
C11: C9 1.39, C12 1.39, H21 1.07
C12: C6 1.39, C11 1.39, H22 1.08

Double bond: C1=C2
Aromatic bonds: C6:C7, C6:C12, C7:C8, C8:C9, C9:C11, C11:C12

C3 [C@@H]: H16, Br4, C5 clockwise seen from C2

SMILES: C=C[C@@H](Br)Cc1ccc(Cl)cc1